Calculated positions (Å), relaxed molecules. Atoms in the order of the SMILES, hydrogens last

**C[Si](C)(C)[C@@H]1CCC=C[C@@H]1C=O**

30
C[Si](C)(C)[C@@H]1CCC=C[C@@H]1C=O
C -0.569 -1.684 -2.157
Si -1.102 -0.275 -1.047
C -1.215 1.325 -2.001
C -2.815 -0.659 -0.388
C 0.005 -0.179 0.493
C 0.035 1.222 1.117
C 0.608 1.184 2.529
C 1.844 0.341 2.612
C 2.224 -0.511 1.657
C 1.431 -0.729 0.389
C 2.248 -0.168 -0.751
O 1.838 0.602 -1.585
H -0.507 -2.623 -1.603
H 0.398 -1.492 -2.619
H -1.298 -1.826 -2.957
H -0.282 1.552 -2.511
H -1.453 2.163 -1.342
H -2.013 1.255 -2.742
H -2.840 -1.620 0.127
H -3.145 0.104 0.321
H -3.549 -0.693 -1.195
H -0.503 -0.836 1.213
H -0.969 1.653 1.144
H 0.641 1.878 0.487
H -0.139 0.788 3.224
H 0.836 2.194 2.877
H 2.450 0.425 3.507
H 3.141 -1.075 1.776
H 1.398 -1.811 0.204
H 3.301 -0.509 -0.776

**CC(=O)C[C@@H]1COC(=O)[C@@H]1CO**

24
CC(=O)C[C@@H]1COC(=O)[C@@H]1CO
C -2.610 0.627 -2.082
C -1.172 0.218 -1.911
O -0.497 -0.166 -2.842
C -0.613 0.316 -0.507
C 0.828 -0.163 -0.420
C 0.924 -1.680 -0.580
O 0.731 -2.218 0.748
C 1.026 -1.278 1.665
O 0.917 -1.462 2.847
C 1.455 -0.003 0.967
C 1.137 1.225 1.810
O -0.175 1.208 2.336
H -3.248 -0.004 -1.461
H -2.750 1.653 -1.744
H -2.900 0.535 -3.124
H -1.262 -0.247 0.169
H -0.708 1.353 -0.179
H 1.416 0.334 -1.190
H 0.158 -2.107 -1.218
H 1.906 -1.990 -0.936
H 2.544 -0.070 0.857
H 1.219 2.123 1.198
H 1.872 1.300 2.613
H -0.199 0.499 2.987

**CC(=O)C(=O)C(=O)S(C)(=O)=O**

17
CC(=O)C(=O)C(=O)S(C)(=O)=O
C -2.182 -1.278 -1.385
C -1.372 -0.666 -0.298
O -1.582 0.400 0.239
C -0.162 -1.444 0.214
O 0.042 -2.609 0.014
C 0.775 -0.589 1.090
O 0.921 -0.721 2.266
S 1.734 0.652 0.107
C 1.206 2.180 0.802
O 1.214 0.515 -1.225
O 3.123 0.461 0.381
H -2.434 -2.306 -1.127
H -1.571 -1.317 -2.287
H -3.074 -0.687 -1.562
H 0.131 2.263 0.676
H 1.731 2.954 0.247
H 1.495 2.195 1.849

**CCCOC(=O)/C=C\P(C)C**

26
CCCOC(=O)/C=C\P(C)C
C 3.592 1.574 -1.851
C 3.739 1.167 -0.392
C 2.664 0.208 0.062
O 1.405 0.898 -0.023
C 0.335 0.170 0.334
O 0.400 -0.983 0.692
C -0.902 0.964 0.251
C -2.092 0.492 0.652
P -2.472 -1.128 1.389
C -4.307 -0.957 1.381
C -2.299 -2.254 -0.053
H 4.393 2.249 -2.151
H 2.643 2.076 -2.021
H 3.631 0.699 -2.501
H 4.701 0.679 -0.233
H 3.718 2.048 0.251
H 2.813 -0.115 1.091
H 2.619 -0.679 -0.569
H -0.800 1.976 -0.118
H -2.928 1.184 0.602
H -4.701 -0.718 0.392
H -4.749 -1.893 1.718
H -4.604 -0.177 2.082
H -2.762 -3.205 0.210
H -2.791 -1.853 -0.940
H -1.246 -2.422 -0.257